Computed tautomers (gas phase, 298.15 K, ±0.2 to 0.6 kcal/mol)

tautomer A,tautomer B,ΔH (A to B) (kcal/mol),ΔG (A to B) (kcal/mol)
OC(O)=NCCl,O=C(O)NCCl,-18.8,-19.2
OCN=C(O)O,O=C(O)NCO,-19.3,-19.7
OC(O)=NCc1ccccc1,O=C(O)NCc1ccccc1,-20.2,-20.3
OC(O)=NCl,O=C(O)NCl,-8.0,-8.4
OC(O)=Nc1ccc(C(F)(F)F)cc1,O=C(O)Nc1ccc(C(F)(F)F)cc1,-18.1,-18.2
OC(O)=Nc1ccccc1,O=C(O)Nc1ccccc1,-17.8,-17.9
OC(O)=Nc1ccco1,O=C(O)Nc1ccco1,-13.3,-13.9
O=C(O)N=C1CC=CO1,O=C(O)Nc1ccco1,-10.0,-10.4
OC(O)=Nc1cccs1,O=C(O)Nc1cccs1,-15.8,-16.1
O=C(O)N=C1CC=CS1,O=C(O)Nc1cccs1,-15.8,-16.0
C#CCC(O)C(O)=CO,C#CCC(O)C(=O)CO,-7.3,-7.4
C#CCC(O)=C(O)CO,C#CCC(O)C(=O)CO,-10.0,-9.9
C#CCC(O)C(O)C=O,C#CCC(O)C(=O)CO,-1.1,-1.4
C#CC=C(O)C(O)CO,C#CCC(O)C(=O)CO,-5.4,-6.1
CCC(=O)C(O)=CO,C=CC(O)C(=O)CO,15.4,15.1
CCC(=O)C(O)C=O,C=CC(O)C(=O)CO,13.2,13.1
CCC(O)C(=O)C=O,C=CC(O)C(=O)CO,7.3,7.5
C=CC(O)=C(O)CO,C=CC(O)C(=O)CO,-4.2,-4.7
CCCC(=O)C(=O)CO,C=CCC(O)C(=O)CO,10.9,11.8
C=CCC(O)C(O)=CO,C=CCC(O)C(=O)CO,-10.2,-9.9
C=CCC(O)C(O)C=O,C=CCC(O)C(=O)CO,-2.4,-2.5
CCC=C(O)C(O)C=O,C=CCC(O)C(=O)CO,2.1,2.3
CC(=O)NC(=O)C(O)CO,CC(=O)NC(O)C(=O)CO,7.3,6.5
C=C(O)NC(O)=C(O)CO,CC(=O)NC(O)C(=O)CO,-37.7,-38.2
CC(=O)N=C(O)C(O)CO,CC(=O)NC(O)C(=O)CO,-0.8,-2.0
CC(O)=NC(=O)C(O)CO,CC(=O)NC(O)C(=O)CO,-0.3,-1.2